Reaction enthalpies from bond strengths, calculated (isolated molecules, 298.15 K, bond dissociation enthalpies in kcal/mol, machine-learned potential, ±0.5 kcal/mol)

CC(C)[SiH2]OCS + C → C[SiH2]OCS + CCC: ΔH -1.4 kcal/mol
  broken: Si-C in CC(C)[SiH2]OCS 84.5, C-H in C 104.7
  formed: Si-C in C[SiH2]OCS 92.2, C-H in CCC 98.4

CC(S)CCN(C)C + C → CSC(C)CCN(C)C + [H][H]: ΔH 14.9 kcal/mol
  broken: S-H in CC(S)CCN(C)C 84.1, C-H in C 104.7
  formed: S-C in CSC(C)CCN(C)C 69.8, H-H in [H][H] 104.1